# Computed enthalpies of isomers (gas phase, 298.15 K)

## C6H8N2 (±0.18 kcal/mol)

isomer	ΔH relative to the lowest isomer listed (kcal/mol)
CC/C=C/C=N/C#N	0.0
CC/C=C/C=N\C#N	0.2
CC/C=C\C=N\C#N	2.2
CC/C=C\C=N/C#N	2.6

## C4H6F3NO3 (±0.5 kcal/mol)

isomer	ΔH relative to the lowest isomer listed (kcal/mol)
N[C@H](CC(=O)O)OC(F)(F)F	0.0
O=[N+]([O-])C[C@H](O)CC(F)(F)F	76.8

## C13H22N2O4 (±0.3 kcal/mol)

isomer	ΔH relative to the lowest isomer listed (kcal/mol)
O=C(O[C@H]1CC[C@H]2OCC[C@H]2CN1)N1CC[C@@H](O)C1	0.0
O=C(O[C@H]1CC[C@H]2OCC[C@H]2CN1)N1CC[C@H](O)C1	1.3
O=C(O[C@H]1CC[C@H]2OCC[C@@H]2CN1)N1CC[C@H](O)C1	1.4
O=C(O[C@H]1CC[C@H]2OCC[C@@H]2CN1)N1CC[C@@H](O)C1	1.5

## C3H9PS (±0.2 kcal/mol)

isomer	ΔH relative to the lowest isomer listed (kcal/mol)
CCC[P@H]S	0.0
CC[P@H]SC	3.0
CP(C)CS	5.3

## C10H19BrN2O2S (±0.7 kcal/mol)

isomer	ΔH relative to the lowest isomer listed (kcal/mol)
OCC[C@H]1C[C@H](Br)[C@@H]2NCNC[C@H]2SCO1	0.0
CS[C@]1(Br)N(C)NC[C@]1(C(C)=O)C(C)(C)O	8.6

## C11H11NO4 (±0.3 kcal/mol)

isomer	ΔH relative to the lowest isomer listed (kcal/mol)
Nc1ccc([C@H]2C(=O)OC[C@@H]2C(=O)O)cc1	0.0
Nc1ccc([C@H]2C(=O)OC[C@H]2C(=O)O)cc1	1.0

## C7H9F2NOS (±0.5 kcal/mol)

isomer	ΔH relative to the lowest isomer listed (kcal/mol)
N[C@](O)(Cc1cccs1)C(F)F	0.0
C=C[C@H](S/C=C\C(N)=O)C(F)F	16.3
C=C[C@H](S/C=C/C(F)F)C(N)=O	18.9

## C6H10O5S (±0.2 kcal/mol)

isomer	ΔH relative to the lowest isomer listed (kcal/mol)
COCC(=O)/C=C(\O)S(C)(=O)=O	0.0
COCC(=O)/C=C(/O)S(C)(=O)=O	7.3